**Calculated bond dissociation enthalpy by substituent (isolated molecules, 298.15 K, ±0.6 kcal/mol)**

substituent: molecule; product; bond dissociation enthalpy (kcal/mol)
amino: NCC(=O)Nc1cccc(Cc2ccccc2)c1; N[CH]C(=O)Nc1cccc(Cc2ccccc2)c1 + [H]; 82.9
methyl: CCC(=O)Nc1cccc(Cc2ccccc2)c1; C[CH]C(=O)Nc1cccc(Cc2ccccc2)c1 + [H]; 92.8
bromo: O=C(CBr)Nc1cccc(Cc2ccccc2)c1; O=C([CH]Br)Nc1cccc(Cc2ccccc2)c1 + [H]; 93.9
fluoro: O=C(CF)Nc1cccc(Cc2ccccc2)c1; O=C([CH]F)Nc1cccc(Cc2ccccc2)c1 + [H]; 95.2
H: CC(=O)Nc1cccc(Cc2ccccc2)c1; [CH2]C(=O)Nc1cccc(Cc2ccccc2)c1 + [H]; 97.9